**Bonds broken and formed, calculated (gas phase, 298.15 K, bond dissociation enthalpies in kJ/mol, ±2 kJ/mol)**

CCC1C(=O)NC(=O)C1P(C)C + N (ammonia) -> CP(C)N + CCC1CC(=O)NC1=O; broken P-C in CCC1C(=O)NC(=O)C1P(C)C 289, N-H in N (ammonia) 449; formed P-N in CP(C)N 343, C-H in CCC1CC(=O)NC1=O 397; ΔH 738 - 740 = -2 kJ/mol

CC(=O)OCNC(=O)OCC(C)C + Cl (hydrogen chloride) -> CC(=O)OCNC(=O)OCC(C)Cl + C (methane); broken C-C in CC(=O)OCNC(=O)OCC(C)C 374, Cl-H in Cl (hydrogen chloride) 431; formed C-Cl in CC(=O)OCNC(=O)OCC(C)Cl 354, C-H in C (methane) 438; ΔH 805 - 792 = 13 kJ/mol

COCC#CCC(C)=O + OO (hydrogen peroxide) -> COCO + CC(=O)CC#CO; broken C-C in COCC#CCC(C)=O 501, O-O in OO (hydrogen peroxide) 210; formed C-O in COCO 409, C-O in CC(=O)CC#CO 509; ΔH 711 - 918 = -207 kJ/mol

CCOC1(O)CCC1C + N (ammonia) -> CN (methylamine) + COC1(O)CCC1C; broken C-C in CCOC1(O)CCC1C 368, N-H in N (ammonia) 449; formed C-N in CN (methylamine) 352, C-H in COC1(O)CCC1C 406; ΔH 817 - 758 = 59 kJ/mol